A distorted molecule: calculated positions (Å) and forces (eV/Å, ±0.009); atoms in the order of the SMILES, hydrogens last

## Cc1ccc(/C=C\CCl)cc1

Energy above the relaxed shape: 3.229 eV

atom,x (Å),y (Å),z (Å),Fx (eV/Å),Fy (eV/Å),Fz (eV/Å)
C1,-2.667,1.724,1.857,1.472,-2.973,0.943
C2,-1.424,0.947,1.141,-1.074,1.695,8.741
C3,-1.296,1.110,-0.133,2.525,-2.418,-5.010
C4,-0.081,0.380,-0.710,-3.939,3.060,0.808
C5,0.883,-0.119,0.107,2.832,-0.461,-6.286
C6,2.199,-0.584,-0.528,-3.619,-2.389,-2.605
C7,2.291,-1.409,-1.644,-1.894,2.918,3.267
C8,1.096,-1.787,-2.376,2.958,-4.502,-4.421
Cl9,0.934,-0.905,-3.947,0.043,0.418,-0.162
C10,0.795,-0.054,1.395,-1.300,0.346,9.769
C11,-0.347,0.445,2.105,-1.601,0.095,-2.448
H12,-3.079,1.068,2.673,0.744,0.447,-0.345
H13,-3.512,1.695,1.202,-0.273,1.087,-0.719
H14,-2.333,2.644,2.355,-0.430,-0.053,-0.751
H15,-2.144,1.567,-0.714,1.411,-0.550,0.257
H16,0.001,0.498,-1.746,0.566,-0.252,-1.352
H17,3.053,-0.518,0.001,2.661,0.812,1.919
H18,3.254,-1.684,-1.927,1.186,-0.682,-0.791
H19,0.152,-1.791,-2.015,-2.387,0.389,1.936
H20,1.252,-2.942,-2.829,-0.348,2.822,1.431
H21,1.577,-0.409,2.122,-0.373,0.214,-1.309
H22,-0.569,0.440,3.272,0.838,-0.026,-2.872